**Computed bonds broken and formed (isolated molecules, 298.15 K, bond dissociation enthalpies in kJ/mol, machine-learned potential, ±2 kJ/mol)**

CCCC(C)(C)C=O + N (ammonia) → CC(C)(N)C=O + CCC (propane): ΔH 26 kJ/mol
  broken: C-C in CCCC(C)(C)C=O 315, N-H in N (ammonia) 449
  formed: C-N in CC(C)(N)C=O 314, C-H in CCC (propane) 424

CCC(=O)CC(C)(C)C + [H][H] (hydrogen) → C (methane) + CC(=O)CC(C)(C)C: ΔH -53 kJ/mol
  broken: C-C in CCC(=O)CC(C)(C)C 352, H-H in [H][H] (hydrogen) 435
  formed: C-H in C (methane) 438, C-H in CC(=O)CC(C)(C)C 402

C=CC(C=O)C(C)(C)C + Cl (hydrogen chloride) → C=CC(C=O)C(C)(C)CCl + [H][H] (hydrogen): ΔH 63 kJ/mol
  broken: C-H in C=CC(C=O)C(C)(C)C 426, Cl-H in Cl (hydrogen chloride) 431
  formed: C-Cl in C=CC(C=O)C(C)(C)CCl 359, H-H in [H][H] (hydrogen) 435

CC(C)CCCCCF + S (hydrogen sulfide) → CC(C)S + CCCCCF: ΔH 13 kJ/mol
  broken: C-C in CC(C)CCCCCF 365, S-H in S (hydrogen sulfide) 380
  formed: C-S in CC(C)S 308, C-H in CCCCCF 424

O=C(C=CO)CCCl + O (water) → OO (hydrogen peroxide) + C=CC(=O)CCCl: ΔH 322 kJ/mol
  broken: O-C in O=C(C=CO)CCCl 499, O-H in O (water) 496
  formed: O-O in OO (hydrogen peroxide) 210, C-H in C=CC(=O)CCCl 463